Conformers of C=CN[C@H]1[C@@H](Br)C[C@H](F)C[C@@H]1C#N, computed (gas phase, atoms numbered as in the SMILES, hydrogens last, machine-learned potential, ±0.1 kcal/mol)

conformer	shape	ΔE (kcal/mol)
1	C1-C2-N3-C4 12°; C2-N3-C4-C5 158°; N3 on C4 axial; Br6 on C5 equatorial; F9 on C8 axial; C12 on C11 axial	0.00
2	C1-C2-N3-C4 -140°; C2-N3-C4-C5 71°; N3 on C4 equatorial; Br6 on C5 axial; F9 on C8 equatorial; C12 on C11 equatorial	0.64
3	C1-C2-N3-C4 156°; C2-N3-C4-C5 156°; N3 on C4 equatorial; Br6 on C5 axial; F9 on C8 equatorial; C12 on C11 equatorial	1.39
4	C1-C2-N3-C4 -148°; C2-N3-C4-C5 164°; N3 on C4 axial; Br6 on C5 equatorial; F9 on C8 axial; C12 on C11 axial	1.86
5	C1-C2-N3-C4 145°; C2-N3-C4-C5 172°; N3 on C4 axial; Br6 on C5 equatorial; F9 on C8 axial; C12 on C11 axial	3.74